# Tautomeric equilibria (calculated, gas phase, 298.15 K, ±2 kJ/mol)

tautomer A: tautomer B, ΔH (A to B) (kJ/mol), ΔG (A to B) (kJ/mol), B at equilibrium (%)
- N#Cc1cccc(CC=[N+]([O-])O)c1: N#Cc1cccc(CC[N+](=O)[O-])c1, -48.1, -47.2, >99